# Enthalpies of homolysis, computed (gas phase, 298.15 K, ±2 kJ/mol)

## CC#CC=CC=CN

bond  radicals formed                       enthalpy of homolysis (kJ/mol)
N-H   CC#CC=CC=C[NH] + hydrogen atom, [H]   333
C-H   [CH2]C#CC=CC=CN + hydrogen atom, [H]  359
C-H   CC#CC=C[C]=CN + hydrogen atom, [H]    427
C-H   CC#C[C]=CC=CN + hydrogen atom, [H]    428
C-H   CC#CC=[C]C=CN + hydrogen atom, [H]    428
C-N   [CH]=CC=CC#CC + amino radical, [NH2]  435
C-H   CC#CC=CC=[C]N + hydrogen atom, [H]    450
C-C   methyl radical, [CH3] + [C]#CC=CC=CN  477
C-C   [CH]=CC#CC + [CH]=CN                  510
C-C   [C]#CC + [CH]=CC=CN                   586

## CC(=O)C=CC=CC=O

bond  radicals formed                           enthalpy of homolysis (kJ/mol)
C-C   methyl radical, [CH3] + O=[C]C=CC=CC=O    355
C-H   CC(=O)C=CC=C[C]=O + hydrogen atom, [H]    379
C-C   acetyl radical, C[C]=O + [CH]=CC=CC=O     404
C-H   [CH2]C(=O)C=CC=CC=O + hydrogen atom, [H]  405
C-H   CC(=O)C=[C]C=CC=O + hydrogen atom, [H]    412
C-C   [CH]=CC=CC(C)=O + formyl radical, [CH]=O  413
C-H   CC(=O)C=C[C]=CC=O + hydrogen atom, [H]    419
C-H   CC(=O)[C]=CC=CC=O + hydrogen atom, [H]    467
C-H   CC(=O)C=CC=[C]C=O + hydrogen atom, [H]    475
C-C   [CH]=CC(C)=O + [CH]=CC=O                  493

## CC(=O)C=CC=CN

bond  radicals formed                         enthalpy of homolysis (kJ/mol)
N-H   CC(=O)C=CC=C[NH] + hydrogen atom, [H]   343
C-C   methyl radical, [CH3] + NC=CC=C[C]=O    347
C-H   [CH2]C(=O)C=CC=CN + hydrogen atom, [H]  401
C-C   acetyl radical, C[C]=O + [CH]=CC=CN     415
C-H   CC(=O)C=[C]C=CN + hydrogen atom, [H]    417
C-H   CC(=O)C=C[C]=CN + hydrogen atom, [H]    438
C-N   [CH]=CC=CC(C)=O + amino radical, [NH2]  444
C-H   CC(=O)C=CC=[C]N + hydrogen atom, [H]    452
C-H   CC(=O)[C]=CC=CN + hydrogen atom, [H]    467
C-C   [CH]=CC(C)=O + [CH]=CN                  504

## CC(=O)NC=CC=CN

bond  radicals formed                          enthalpy of homolysis (kJ/mol)
C-N   acetyl radical, C[C]=O + [NH]C=CC=CN     310
N-H   CC(=O)NC=CC=C[NH] + hydrogen atom, [H]   338
N-H   CC(=O)[N]C=CC=CN + hydrogen atom, [H]    357
C-C   methyl radical, [CH3] + NC=CC=CN[C]=O    381
C-H   [CH2]C(=O)NC=CC=CN + hydrogen atom, [H]  418
C-H   CC(=O)NC=[C]C=CN + hydrogen atom, [H]    426
C-H   CC(=O)NC=C[C]=CN + hydrogen atom, [H]    434
C-N   [CH]=CC=CNC(C)=O + amino radical, [NH2]  438
C-H   CC(=O)NC=CC=[C]N + hydrogen atom, [H]    456
C-N   CC([NH])=O + [CH]=CC=CN                  470
C-H   CC(=O)N[C]=CC=CN + hydrogen atom, [H]    472
C-C   [CH]=CNC(C)=O + [CH]=CN                  506

## CC(=O)OC=CC=CN

bond  radicals formed                          enthalpy of homolysis (kJ/mol)
C-O   acetyl radical, C[C]=O + NC=CC=C[O]      260
N-H   CC(=O)OC=CC=C[NH] + hydrogen atom, [H]   338
C-C   methyl radical, [CH3] + NC=CC=CO[C]=O    400
C-H   [CH2]C(=O)OC=CC=CN + hydrogen atom, [H]  412
C-H   CC(=O)OC=[C]C=CN + hydrogen atom, [H]    423
C-O   CC([O])=O + [CH]=CC=CN                   423
C-N   [CH]=CC=COC(C)=O + amino radical, [NH2]  434
C-H   CC(=O)OC=C[C]=CN + hydrogen atom, [H]    439
C-H   CC(=O)OC=CC=[C]N + hydrogen atom, [H]    451
C-H   CC(=O)O[C]=CC=CN + hydrogen atom, [H]    469
C-C   [CH]=COC(C)=O + [CH]=CN                  506

## CC=CC=CNC(C)=O

bond  radicals formed                           enthalpy of homolysis (kJ/mol)
C-N   CC=CC=C[NH] + acetyl radical, C[C]=O      315
C-H   [CH2]C=CC=CNC(C)=O + hydrogen atom, [H]   339
N-H   CC=CC=C[N]C(C)=O + hydrogen atom, [H]     365
C-C   CC=CC=CN[C]=O + methyl radical, [CH3]     373
C-H   [CH2]C(=O)NC=CC=CC + hydrogen atom, [H]   409
C-H   CC=[C]C=CNC(C)=O + hydrogen atom, [H]     414
C-C   methyl radical, [CH3] + [CH]=CC=CNC(C)=O  428
C-H   CC=C[C]=CNC(C)=O + hydrogen atom, [H]     435
C-H   C[C]=CC=CNC(C)=O + hydrogen atom, [H]     455
C-H   CC=CC=[C]NC(C)=O + hydrogen atom, [H]     460
C-N   [CH]=CC=CC + CC([NH])=O                   464
C-C   [CH]=CC + [CH]=CNC(C)=O                   494

## COC=CC=CC=O

bond  radicals formed                       enthalpy of homolysis (kJ/mol)
C-O   methyl radical, [CH3] + [O]C=CC=CC=O  235
C-H   COC=CC=C[C]=O + hydrogen atom, [H]    377
C-H   [CH2]OC=CC=CC=O + hydrogen atom, [H]  414
C-C   [CH]=CC=COC + formyl radical, [CH]=O  420
C-O   methoxy radical, C[O] + [CH]=CC=CC=O  432
C-H   COC=[C]C=CC=O + hydrogen atom, [H]    439
C-H   COC=C[C]=CC=O + hydrogen atom, [H]    439
C-H   CO[C]=CC=CC=O + hydrogen atom, [H]    462
C-H   COC=CC=[C]C=O + hydrogen atom, [H]    474
C-C   [CH]=COC + [CH]=CC=O                  506

## COC=CC=CN

bond  radicals formed                     enthalpy of homolysis (kJ/mol)
C-O   methyl radical, [CH3] + NC=CC=C[O]  201
N-H   COC=CC=C[NH] + hydrogen atom, [H]   333
C-H   [CH2]OC=CC=CN + hydrogen atom, [H]  406
C-H   COC=[C]C=CN + hydrogen atom, [H]    412
C-O   methoxy radical, C[O] + [CH]=CC=CN  419
C-N   [CH]=CC=COC + amino radical, [NH2]  426
C-H   COC=C[C]=CN + hydrogen atom, [H]    439
C-H   COC=CC=[C]N + hydrogen atom, [H]    447
C-H   CO[C]=CC=CN + hydrogen atom, [H]    459
C-C   [CH]=COC + [CH]=CN                  492